Bond lengths and angles, computed (gas phase, atoms numbered as in the SMILES, hydrogens last)

O=C(S)COc1ccccc1

| bond | length (Å) |
| --- | --- |
| O1=C2 | 1.202 |
| C2-S3 | 1.779 |
| C2-C4 | 1.522 |
| C4-O5 | 1.404 |
| O5-C6 | 1.373 |
| C6:C7 | 1.393 |
| C7:C8 | 1.385 |
| C8:C9 | 1.394 |
| C9:C10 | 1.386 |
| C10:C11 | 1.395 |
| C11:C6 | 1.390 |

| angle | value (degrees) |
| --- | --- |
| O1-C2-S3 | 124.5 |
| O1-C2-C4 | 122.1 |
| S3-C2-C4 | 113.4 |
| C2-C4-O5 | 113.5 |
| C4-O5-C6 | 117.2 |
| O5-C6-C7 | 115.2 |
| O5-C6-C11 | 124.3 |
| C7-C6-C11 | 120.5 |
| C6-C7-C8 | 119.7 |
| C7-C8-C9 | 120.4 |
| C8-C9-C10 | 119.3 |
| C9-C10-C11 | 120.9 |
| C10-C11-C6 | 119.0 |

O=CC(=O)CCCl

| bond | length (Å) |
| --- | --- |
| O1=C2 | 1.204 |
| C2-C3 | 1.524 |
| C3=O4 | 1.211 |
| C3-C5 | 1.502 |
| C5-C6 | 1.511 |
| C6-Cl7 | 1.783 |

| angle | value (degrees) |
| --- | --- |
| O1-C2-C3 | 122.6 |
| C2-C3-O4 | 118.1 |
| C2-C3-C5 | 117.4 |
| O4-C3-C5 | 124.5 |
| C3-C5-C6 | 111.4 |
| C5-C6-Cl7 | 110.1 |

O=CCC(=O)CF

| bond | length (Å) |
| --- | --- |
| O1=C2 | 1.205 |
| C2-C3 | 1.509 |
| C3-C4 | 1.509 |
| C4=O5 | 1.207 |
| C4-C6 | 1.513 |
| C6-F7 | 1.383 |

| angle | value (degrees) |
| --- | --- |
| O1-C2-C3 | 123.7 |
| C2-C3-C4 | 111.4 |
| C3-C4-O5 | 122.8 |
| C3-C4-C6 | 117.5 |
| O5-C4-C6 | 119.7 |
| C4-C6-F7 | 111.0 |